Computed enthalpies of isomers (gas phase, 298.15 K)

C11H11NO2 (±3 kJ/mol):

isomer: relative enthalpy (kJ/mol)
- CC[C@H]1C=C1c1ccc([N+](=O)[O-])cc1: 485
- CC#CCCc1ccc([N+](=O)[O-])cc1: 411
- CCCC#Cc1ccc([N+](=O)[O-])cc1: 408
- O=[N+]([O-])[C@H]1C[C@@H]1/C=C/c1ccccc1: 389
- O=[N+]([O-])/C=C/C=C/Cc1ccccc1: 360
- N#C[C@H](COc1ccccc1)[C@H]1CO1: 207
- C#C[C@H](N)C(=O)OCc1ccccc1: 189
- C=C[C@H](O)/C=C/C(=O)c1ccncc1: 169
- c1coc(COCc2ccncc2)c1: 153
- C=CCC(=O)CC(=O)c1ccncc1: 111
- C=Cc1cccc(NC(=O)CC=O)c1: 47
- CC(=O)O[C@H](CC#N)c1ccccc1: 0

C9H14N2O (±2 kJ/mol):

- CONc1ccnc(C(C)C)c1: 230
- CC[C@H](c1ncon1)C1CCC1: 224
- Cc1c(N(C)C)[nH]c2c1OCC2: 213
- C[C@H](C#N)N1CCC[C@@H](C=O)C1: 124
- CC(=O)CC(C)(C)c1cn[nH]c1: 95
- COc1nccnc1C(C)(C)C: 87
- CCCN(C)c1ncccc1O: 84
- CC(C)CCOc1ccncn1: 68
- CCc1cncnc1C[C@H](C)O: 48
- CC(=O)Nc1ccn(C(C)C)c1: 31
- CC(=O)c1ncc(C(C)(C)C)[nH]1: 6
- CC(=O)NC(C)(C)c1ccc[nH]1: 0

C11H13N3O7S (±4 kJ/mol):

- CC[C@H](OC(=O)[C@H]1C[C@@H]1C(C)=O)S(=O)(=O)C(=O)c1nnno1: 429
- COC(=O)N(C(C)=O)c1[nH]c(S(C)(=O)=O)cc1C(=O)NC=O: 0

C6H11NO (±0.8 kJ/mol):

- C=C(C)/C=C\[C@H](N)O: 16
- C=C(C)/C=C/[C@H](N)O: 0

C12H14O2 (±1 kJ/mol):

- C=CO[C@H](/C=C\C)Oc1ccccc1: 6
- C=CO[C@H](/C=C/C)Oc1ccccc1: 0

C11H12BNO5 (±1.2 kJ/mol):

- C=C(CO/C=C/c1ccc([N+](=O)[O-])cc1)B(O)O: 3
- C=C(CO/C=C\c1ccc([N+](=O)[O-])cc1)B(O)O: 0

C8H14 (±0.8 kJ/mol):

- C=C(/C=C\C)C(C)C: 11
- C=C(/C=C/C)C(C)C: 0

C7H12O4 (±0.9 kJ/mol):

- COCCOC(=O)/C=C\CO: 1
- COCCOC(=O)/C=C/CO: 0